Conformers, computed (isolated molecules, atoms numbered as in the SMILES, hydrogens last, ±0.1 kcal/mol)

NC(=O)c1cccc(C(=O)CCO)c1

conformer: shape | energy above the lowest (kcal/mol)
1: H15-N1-C2-O3 164°; N1-C2-C4-C5 165°; C7-C8-C9-O10 -177°; C8-C9-C11-C12 177°; C9-C11-C12-O13 64°; hydrogen bond O13-H···O10 2.17 Å | 0.00
2: H15-N1-C2-O3 -165°; N1-C2-C4-C5 -165°; C7-C8-C9-O10 -177°; C8-C9-C11-C12 176°; C9-C11-C12-O13 65°; hydrogen bond O13-H···O10 2.16 Å | 0.06
3: H15-N1-C2-O3 -160°; N1-C2-C4-C5 18°; C7-C8-C9-O10 -3°; C8-C9-C11-C12 -177°; C9-C11-C12-O13 -64°; hydrogen bond O13-H···O10 2.16 Å | 0.13
4: H15-N1-C2-O3 158°; N1-C2-C4-C5 160°; C7-C8-C9-O10 -5°; C8-C9-C11-C12 -177°; C9-C11-C12-O13 -64°; hydrogen bond O13-H···O10 2.17 Å | 0.61
5: H15-N1-C2-O3 -10°; N1-C2-C4-C5 22°; C7-C8-C9-O10 178°; C8-C9-C11-C12 -178°; C9-C11-C12-O13 -64°; hydrogen bond O13-H···O10 2.17 Å | 1.41

NC(=O)c1cccc(C(=O)CCl)c1

1: H14-N1-C2-O3 164°; N1-C2-C4-C5 165°; C7-C8-C9-O10 177°; C8-C9-C11-Cl12 -70° | 0.00
2: H14-N1-C2-O3 159°; N1-C2-C4-C5 159°; C7-C8-C9-O10 1°; C8-C9-C11-Cl12 69° | 0.00
3: H14-N1-C2-O3 -159°; N1-C2-C4-C5 21°; C7-C8-C9-O10 5°; C8-C9-C11-Cl12 70° | 0.25
4: H14-N1-C2-O3 159°; N1-C2-C4-C5 161°; C7-C8-C9-O10 -6°; C8-C9-C11-Cl12 -67° | 0.80
5: H14-N1-C2-O3 -164°; N1-C2-C4-C5 -165°; C7-C8-C9-O10 177°; C8-C9-C11-Cl12 179° | 0.88

NC(=O)c1cccc(C(=O)CF)c1

1: H14-N1-C2-O3 160°; N1-C2-C4-C5 162°; C7-C8-C9-O10 13°; C8-C9-C11-F12 39° | 0.00
2: H14-N1-C2-O3 -8°; N1-C2-C4-C5 -165°; C7-C8-C9-O10 -166°; C8-C9-C11-F12 41° | 0.04
3: H14-N1-C2-O3 -9°; N1-C2-C4-C5 18°; C7-C8-C9-O10 -3°; C8-C9-C11-F12 -179° | 0.39
4: H14-N1-C2-O3 10°; N1-C2-C4-C5 159°; C7-C8-C9-O10 -4°; C8-C9-C11-F12 180° | 1.26
5: H14-N1-C2-O3 10°; N1-C2-C4-C5 -21°; C7-C8-C9-O10 161°; C8-C9-C11-F12 -38° | 1.26

NC(=O)c1cccc(C(=O)CO)c1

1: H14-N1-C2-O3 8°; N1-C2-C4-C5 164°; C7-C8-C9-O10 -178°; C8-C9-C11-O12 180°; C9-C11-O12-H21 0°; hydrogen bond O12-H···O10 1.99 Å | 0.00
2: H14-N1-C2-O3 -9°; N1-C2-C4-C5 19°; C7-C8-C9-O10 0°; C8-C9-C11-O12 180°; C9-C11-O12-H21 1°; hydrogen bond O12-H···O10 1.99 Å | 0.20
3: H14-N1-C2-O3 158°; N1-C2-C4-C5 160°; C7-C8-C9-O10 -1°; C8-C9-C11-O12 -180°; C9-C11-O12-H21 0°; hydrogen bond O12-H···O10 1.99 Å | 0.62
4: H14-N1-C2-O3 -10°; N1-C2-C4-C5 22°; C7-C8-C9-O10 -178°; C8-C9-C11-O12 -180°; C9-C11-O12-H21 -1°; hydrogen bond O12-H···O10 1.99 Å | 1.29

NCC(=O)c1cccc(-c2ccccc2)c1

1: H17-N1-C2-C3 -54°; N1-C2-C3-O4 3°; C2-C3-C5-C6 -1°; C8-C9-C10-C11 -142° | 0.00
2: H17-N1-C2-C3 -57°; N1-C2-C3-O4 0°; C2-C3-C5-C6 179°; C8-C9-C10-C11 141° | 0.02
3: H17-N1-C2-C3 -144°; N1-C2-C3-O4 11°; C2-C3-C5-C6 -5°; C8-C9-C10-C11 37° | 0.77

NCC(=O)c1cccc(C2CC2)c1

1: H14-N1-C2-C3 -56°; N1-C2-C3-O4 0°; C2-C3-C5-C6 -1°; C8-C9-C10-C11 145° | 0.00
2: H14-N1-C2-C3 -56°; N1-C2-C3-O4 0°; C2-C3-C5-C6 0°; C8-C9-C10-C11 35° | 0.19
3: H14-N1-C2-C3 -18°; N1-C2-C3-O4 9°; C2-C3-C5-C6 177°; C8-C9-C10-C11 144°; hydrogen bond N1-H···O4 2.14 Å | 1.11
4: H14-N1-C2-C3 -55°; N1-C2-C3-O4 0°; C2-C3-C5-C6 180°; C8-C9-C10-C11 -126° | 1.23
5: H14-N1-C2-C3 -57°; N1-C2-C3-O4 0°; C2-C3-C5-C6 0°; C8-C9-C10-C11 -127° | 1.26